**Calculated geometry (isolated molecules, Å, at the energy minimum)**

**O=C(CBr)Cc1ccc([N+](=O)[O-])cc1, C9H8BrNO3**

22
O=C(CBr)Cc1ccc([N+](=O)[O-])cc1
C -0.18 -0.33 -1.40
O 2.49 -2.66 -0.15
C 0.15 1.17 0.45
H -2.14 -0.29 -2.30
C 0.65 0.20 -0.41
H 0.45 -1.48 1.82
H 0.78 1.59 1.22
H 1.61 -2.80 2.16
C -1.49 0.10 -1.54
H 2.65 0.38 0.33
C 2.08 -1.67 0.41
C 2.06 -0.31 -0.27
H -1.57 2.37 0.99
C -1.16 1.62 0.33
O -4.02 1.05 -1.69
H 0.21 -1.09 -2.07
C -1.96 1.07 -0.66
O -3.73 2.40 -0.02
N -3.34 1.54 -0.80
Br 2.41 -0.61 3.04
H 2.53 -0.44 -1.24
C 1.49 -1.79 1.80

Rotational constants (GHz): 1.043, 0.227, 0.197

**O=C(CC(F)(F)F)CP(=O)(O)O, C4H6F3O4P**

18
O=C(CC(F)(F)F)CP(=O)(O)O
C -1.00 2.36 0.58
C -0.29 0.32 -0.76
O 0.79 -3.12 0.93
O -0.41 0.05 -1.93
C -0.37 -0.76 0.29
H 0.99 1.75 0.17
F -0.97 1.83 1.81
O 2.30 -1.22 0.11
C 0.03 1.74 -0.34
H 1.53 -3.20 1.54
F -2.24 2.18 0.10
H 0.29 -1.86 -2.03
P 1.01 -1.89 -0.03
O 0.64 -2.53 -1.42
F -0.80 3.67 0.70
H -0.27 -0.37 1.30
H -1.31 -1.30 0.19
H 0.09 2.35 -1.24

Rotational constants (GHz): 1.741, 0.411, 0.385

**O=C(CC(F)F)CC1CC1, C7H10F2O**

20
O=C(CC(F)F)CC1CC1
H 0.64 0.94 0.33
H -2.31 -0.51 2.07
C 1.32 -0.24 -2.02
H -0.76 0.38 -2.36
H 1.22 1.56 -3.32
C 1.28 1.24 -2.29
C -1.03 -0.35 0.37
C 0.09 0.54 -1.70
H -1.06 0.74 2.26
C -1.28 -0.25 1.87
H 1.30 -0.91 -2.86
C -0.39 -1.24 2.58
H 1.85 1.88 -1.64
F 0.92 -0.91 2.37
O -1.43 -1.31 -0.24
F -0.61 -1.19 3.92
H -0.53 -2.27 2.24
H 1.92 -0.58 -1.19
H -0.86 1.69 -0.14
C -0.26 0.78 -0.27

Rotational constants (GHz): 2.820, 0.632, 0.584

**O=C(CC(F)F)CC1CCC1, C8H12F2O**

23
O=C(CC(F)F)CC1CCC1
F -0.42 -3.85 1.13
C -0.19 -1.68 1.98
H 0.88 2.23 0.13
C -0.67 -0.04 0.06
C -0.92 1.82 -1.77
H 1.32 -3.25 1.88
H 0.25 -1.13 2.82
H -1.27 -1.64 2.09
C 0.28 -1.02 0.69
H 0.83 2.41 -2.93
F -0.04 -3.63 3.28
C -0.08 0.71 -1.11
H -1.51 1.57 -2.65
C 0.38 2.62 -1.97
H -1.57 2.31 -1.03
H 2.05 1.45 -0.96
H -1.56 -0.60 -0.23
H 0.35 3.70 -1.83
C 1.02 1.76 -0.85
H 0.27 0.00 -1.86
H -1.01 0.66 0.84
C 0.26 -3.11 2.06
O 1.36 -1.29 0.23

Rotational constants (GHz): 3.482, 0.401, 0.394

**O=C(CC1CC1)CC(F)(F)F, C7H9F3O**

20
O=C(CC1CC1)CC(F)(F)F
H -0.32 0.30 2.71
F 0.15 -2.18 -2.53
H -1.31 -0.34 1.32
H -0.95 0.58 -0.97
C 1.12 -1.33 -0.55
H 0.97 1.75 1.13
C -1.21 1.88 1.41
H 0.13 1.94 -1.30
H -1.10 2.63 2.17
C 1.13 0.10 -1.10
H 0.92 -1.32 0.52
F 0.22 -3.48 -0.80
C -0.74 0.48 1.73
C 0.03 1.34 0.77
O 2.06 0.46 -1.78
C 0.07 -2.21 -1.19
C 0.01 1.03 -0.71
H -2.09 1.98 0.79
H 2.09 -1.77 -0.75
F -1.18 -1.84 -0.87

Rotational constants (GHz): 1.657, 0.736, 0.593

**O=C(CC1CC1)CC1CC1, C9H14O**

24
O=C(CC1CC1)CC1CC1
C 1.93 -0.62 -2.75
C -2.62 -0.37 2.79
C 0.58 0.74 -1.02
C -1.24 -0.04 0.63
C -1.18 -0.18 3.21
C 2.18 0.84 -3.05
H -0.78 0.82 3.20
H -0.79 -0.82 3.99
H 3.19 1.14 -3.29
H -1.43 1.03 0.78
H 0.58 1.75 -0.61
C 1.89 0.39 -1.65
O 0.95 -1.01 0.56
H -0.22 0.73 -1.77
H -3.20 -1.12 3.29
H -3.17 0.51 2.50
H 0.99 -1.04 -3.07
H -1.33 -1.87 1.81
H 2.73 0.37 -0.96
C 0.18 -0.19 0.11
H -1.91 -0.34 -0.18
H 2.77 -1.30 -2.79
C -1.50 -0.81 1.88
H 1.41 1.38 -3.57

Rotational constants (GHz): 4.658, 0.522, 0.507